Reaction enthalpies from bond strengths, calculated (gas phase, 298.15 K, bond dissociation enthalpies in kJ/mol, ±3 kJ/mol):

CC(=O)NCC(=O)c1cccc(CO)c1 + N -> NC(=O)c1cccc(CO)c1 + CNC(C)=O; broken C-C in CC(=O)NCC(=O)c1cccc(CO)c1 332, N-H in N 449; formed C-N in NC(=O)c1cccc(CO)c1 411, C-H in CNC(C)=O 392; ΔH 781 - 803 = -22 kJ/mol

CC(=O)NCC(=O)c1cccc(NC(C)=O)c1 + S -> CC(=O)NCC(=O)c1cccc(S)c1 + CC(N)=O; broken C-N in CC(=O)NCC(=O)c1cccc(NC(C)=O)c1 461, S-H in S 380; formed C-S in CC(=O)NCC(=O)c1cccc(S)c1 367, N-H in CC(N)=O 467; ΔH 841 - 834 = 7 kJ/mol

CC(=O)NCC(=O)c1cccc(OC(C)=O)c1 + OO -> CC(=O)Oc1cccc(C(=O)CO)c1 + CC(=O)NO; broken C-N in CC(=O)NCC(=O)c1cccc(OC(C)=O)c1 383, O-O in OO 210; formed C-O in CC(=O)Oc1cccc(C(=O)CO)c1 377, N-O in CC(=O)NO 294; ΔH 593 - 671 = -78 kJ/mol

CC(=O)NCC(=O)c1ccccc1 + Br -> CC(=O)NCC(=O)c1cccc(Br)c1 + [H][H]; broken C-H in CC(=O)NCC(=O)c1ccccc1 472, Br-H in Br 365; formed C-Br in CC(=O)NCC(=O)c1cccc(Br)c1 341, H-H in [H][H] 435; ΔH 837 - 776 = 61 kJ/mol

CC(=O)Nc1cccc(C(=O)CC#N)c1 + CCl -> C + CC(=O)Nc1cccc(C(=O)CC#N)c1Cl; broken H-C in CC(=O)Nc1cccc(C(=O)CC#N)c1 465, C-Cl in CCl 350; formed H-C in C 438, C-Cl in CC(=O)Nc1cccc(C(=O)CC#N)c1Cl 383; ΔH 815 - 821 = -6 kJ/mol